# Reaction thermochemistry, computed (isolated molecules, 298.15 K, ±0.6 kcal/mol)

{"reaction": "c1cnc(C2CC2)cn1 + hydrogen, [H][H] = CCCc1cnccn1", "delta_h_kcal_per_mol": -34.2, "delta_g_kcal_per_mol": -26.6}
{"reaction": "c1cnc(C2CC2)cn1 + chlorine, ClCl = ClC1CC1c1cnccn1 + hydrogen chloride, Cl", "delta_h_kcal_per_mol": -28.0, "delta_g_kcal_per_mol": -27.5}
{"reaction": "c1cnc(C2CC2)cn1 + chlorine, ClCl = Clc1cnc(C2CC2)cn1 + hydrogen chloride, Cl", "delta_h_kcal_per_mol": -29.9, "delta_g_kcal_per_mol": -29.4}
{"reaction": "c1cnc(C2CC2)cn1 + chlorine, ClCl = Clc1nccnc1C1CC1 + hydrogen chloride, Cl", "delta_h_kcal_per_mol": -29.8, "delta_g_kcal_per_mol": -29.3}